# Reaction enthalpies from bond strengths (computed, isolated molecules, 298.15 K, bond dissociation enthalpies in kJ/mol, ±2 kJ/mol)

N=CCC1CC1 + hydrogen peroxide (OO) -> water (O) + ON=CCC1CC1
Broken: H-N in N=CCC1CC1 374.3, O-O in hydrogen peroxide (OO) 209.5
Formed: H-O in water (O) 496.4, N-O in ON=CCC1CC1 257.5
ΔH = 583.8 - 753.9 = -170.1 kJ/mol

CCc1ccc(C#N)s1 + hydrogen sulfide (S) -> CCS + 2-cyanothiophene (N#Cc1cccs1)
Broken: C-C in CCc1ccc(C#N)s1 452.9, S-H in hydrogen sulfide (S) 380.5
Formed: C-S in CCS 310.7, C-H in 2-cyanothiophene (N#Cc1cccs1) 494.1
ΔH = 833.4 - 804.8 = 28.6 kJ/mol